Calculated conformers (gas phase, atoms numbered as in the SMILES, hydrogens last, from a machine-learned potential, ±0.1 kcal/mol)

COC(=N)CBr:

conformer,shape,energy above the lowest (kcal/mol)
1,C1-O2-C3-N4 0°; O2-C3-C5-Br6 180°,0.00
2,C1-O2-C3-N4 -3°; O2-C3-C5-Br6 -71°,3.00
3,C1-O2-C3-N4 164°; O2-C3-C5-Br6 -71°,6.27

12
COC(=N)CBr conformer 1, 0.00 kcal/mol
C -1.564 0.359 -1.188
O -0.547 -0.496 -0.660
C 0.261 0.077 0.249
N 0.131 1.281 0.605
C 1.255 -0.969 0.690
Br 2.508 -0.323 2.005
H -2.110 -0.249 -1.900
H -1.117 1.221 -1.675
H -2.217 0.705 -0.391
H 0.836 1.518 1.296
H 0.733 -1.812 1.131
H 1.832 -1.313 -0.162

12
COC(=N)CBr conformer 2, 3.00 kcal/mol
C -1.031 -0.925 -1.201
O 0.178 -0.646 -0.511
C 0.176 0.443 0.288
N -0.745 1.296 0.470
C 1.482 0.583 0.997
Br 1.661 -0.795 2.356
H -0.850 -1.835 -1.760
H -1.850 -1.081 -0.498
H -1.284 -0.117 -1.888
H -1.578 1.094 -0.076
H 2.317 0.446 0.320
H 1.524 1.537 1.504

12
COC(=N)CBr conformer 3, 6.27 kcal/mol
C 0.375 -1.536 0.413
O -0.747 -0.670 0.569
C -0.754 0.524 -0.070
N -1.819 1.194 -0.220
C 0.531 1.092 -0.585
Br 1.659 1.686 0.888
H 0.152 -2.410 1.014
H 0.488 -1.839 -0.628
H 1.291 -1.072 0.773
H -2.607 0.680 0.172
H 1.125 0.382 -1.149
H 0.307 1.969 -1.177

COC(=N)CC(=O)O:

conformer,shape,energy above the lowest (kcal/mol)
1,C1-O2-C3-N4 0°; O2-C3-C5-C6 -177°; C3-C5-C6-O7 -3°; C5-C6-O8-H15 180°; hydrogen bond N4-H···O7 2.07 Å,0.00
2,C1-O2-C3-N4 -4°; O2-C3-C5-C6 -74°; C3-C5-C6-O7 -13°; C5-C6-O8-H15 178°,1.40
3,C1-O2-C3-N4 1°; O2-C3-C5-C6 -147°; C3-C5-C6-O7 112°; C5-C6-O8-H15 179°,1.51
4,C1-O2-C3-N4 -2°; O2-C3-C5-C6 -57°; C3-C5-C6-O7 133°; C5-C6-O8-H15 -179°,1.54

15
COC(=N)CC(=O)O conformer 1, 0.00 kcal/mol
C 2.047 -1.074 1.494
O 0.676 -0.748 1.270
C 0.426 -0.103 0.112
N 1.346 0.181 -0.706
C -1.054 0.169 0.045
C -1.572 0.823 -1.205
O -0.936 1.200 -2.155
O -2.910 0.953 -1.138
H 2.651 -0.170 1.529
H 2.070 -1.591 2.446
H 2.421 -1.712 0.697
H 0.951 0.659 -1.510
H -1.337 0.797 0.891
H -1.596 -0.766 0.189
H -3.183 1.381 -1.959

15
COC(=N)CC(=O)O conformer 2, 1.40 kcal/mol
C -0.855 2.228 0.718
O -0.494 1.168 -0.170
C 0.535 0.411 0.234
N 1.190 0.677 1.286
C 0.744 -0.724 -0.727
C -0.317 -1.786 -0.570
O -1.092 -1.880 0.339
O -0.267 -2.664 -1.593
H -0.031 2.929 0.825
H -1.105 1.825 1.696
H -1.715 2.705 0.263
H 1.922 -0.010 1.428
H 1.713 -1.193 -0.562
H 0.722 -0.361 -1.753
H -0.949 -3.325 -1.415

15
COC(=N)CC(=O)O conformer 3, 1.51 kcal/mol
C 1.736 1.159 1.671
O 0.924 0.037 1.322
C 0.111 0.228 0.270
N 0.089 1.322 -0.365
C -0.716 -1.023 0.051
C -1.031 -1.293 -1.394
O -0.599 -2.208 -2.039
O -1.884 -0.377 -1.907
H 2.334 0.830 2.513
H 1.113 2.007 1.944
H 2.367 1.443 0.833
H -0.595 1.285 -1.112
H -1.651 -0.911 0.602
H -0.177 -1.878 0.444
H -2.020 -0.621 -2.832

15
COC(=N)CC(=O)O conformer 4, 1.54 kcal/mol
C 0.355 1.593 -1.693
O 0.108 1.074 -0.385
C -0.620 -0.053 -0.344
N -1.087 -0.583 -1.395
C -0.772 -0.508 1.083
C 0.556 -0.720 1.767
O 0.847 -0.313 2.857
O 1.385 -1.468 1.013
H 0.967 2.475 -1.542
H -0.581 1.848 -2.182
H 0.878 0.855 -2.296
H -1.598 -1.428 -1.167
H -1.323 -1.446 1.109
H -1.315 0.240 1.656
H 2.201 -1.565 1.519

COC(=N)CC(C)C:

conformer,shape,energy above the lowest (kcal/mol)
1,C1-O2-C3-N4 -1°; O2-C3-C5-C6 -61°; C3-C5-C6-C7 -59°,0.00
2,C1-O2-C3-N4 -1°; O2-C3-C5-C6 -105°; C3-C5-C6-C7 -177°,0.66
3,C1-O2-C3-N4 1°; O2-C3-C5-C6 99°; C3-C5-C6-C7 -59°,0.70
4,C1-O2-C3-N4 -1°; O2-C3-C5-C6 -90°; C3-C5-C6-C7 62°,1.11

COC(=N)CC1CCC1:

conformer,shape,energy above the lowest (kcal/mol)
1,C1-O2-C3-N4 0°; O2-C3-C5-C6 67°; C3-C5-C6-C7 70°,0.00
2,C1-O2-C3-N4 0°; O2-C3-C5-C6 -100°; C3-C5-C6-C7 71°,0.54
3,C1-O2-C3-N4 1°; O2-C3-C5-C6 84°; C3-C5-C6-C7 48°,0.95
4,C1-O2-C3-N4 1°; O2-C3-C5-C6 -169°; C3-C5-C6-C7 174°,1.50
5,C1-O2-C3-N4 -1°; O2-C3-C5-C6 -72°; C3-C5-C6-C7 -67°,1.63

COC(=N)C[C@H]1CO1:

conformer,shape,energy above the lowest (kcal/mol)
1,C1-O2-C3-N4 1°; O2-C3-C5-C6 -158°; C3-C5-C6-C7 -143°,0.00
2,C1-O2-C3-N4 -1°; O2-C3-C5-C6 133°; C3-C5-C6-C7 -22°; hydrogen bond N4-H···O8 2.23 Å,0.57
3,C1-O2-C3-N4 0°; O2-C3-C5-C6 64°; C3-C5-C6-C7 94°,0.70
4,C1-O2-C3-N4 0°; O2-C3-C5-C6 -66°; C3-C5-C6-C7 95°,0.76
5,C1-O2-C3-N4 0°; O2-C3-C5-C6 -72°; C3-C5-C6-C7 91°,0.76

17
COC(=N)C[C@H]1CO1 conformer 1, 0.00 kcal/mol
C -0.438 1.380 -2.765
O -0.721 0.345 -1.823
C -0.028 0.415 -0.671
N 0.790 1.357 -0.448
C -0.371 -0.756 0.214
C -0.075 -0.493 1.658
C 0.433 -1.539 2.541
O 1.308 -0.528 2.034
H -1.054 1.161 -3.630
H -0.689 2.351 -2.346
H 0.617 1.376 -3.027
H 1.239 1.227 0.452
H -1.429 -0.987 0.085
H 0.195 -1.624 -0.126
H -0.621 0.328 2.111
H 0.603 -2.530 2.139
H 0.241 -1.482 3.604

17
COC(=N)C[C@H]1CO1 conformer 2, 0.57 kcal/mol
C -1.717 1.443 1.722
O -1.079 1.355 0.449
C -0.694 0.114 0.088
N -0.882 -0.882 0.848
C -0.071 0.135 -1.284
C 1.226 -0.620 -1.416
C 2.105 -0.939 -0.294
O 1.278 -1.949 -0.894
H -1.986 2.487 1.839
H -1.037 1.128 2.510
H -2.599 0.808 1.751
H -0.516 -1.718 0.403
H 0.099 1.172 -1.573
H -0.788 -0.282 -1.994
H 1.686 -0.530 -2.394
H 3.165 -1.065 -0.469
H 1.810 -0.656 0.707

17
COC(=N)C[C@H]1CO1 conformer 3, 0.70 kcal/mol
C -0.673 1.200 -2.395
O -0.917 0.604 -1.121
C -0.023 0.909 -0.162
N 0.958 1.679 -0.400
C -0.373 0.209 1.121
C -0.282 -1.287 0.976
C 0.938 -2.002 1.340
O -0.209 -2.016 2.199
H -1.482 0.861 -3.033
H -0.672 2.284 -2.312
H 0.290 0.879 -2.785
H 1.521 1.790 0.435
H 0.298 0.533 1.914
H -1.393 0.477 1.401
H -0.933 -1.730 0.232
H 1.783 -1.439 1.720
H 1.168 -2.950 0.872

17
COC(=N)C[C@H]1CO1 conformer 4, 0.76 kcal/mol
C 0.710 -1.600 -1.897
O -0.006 -0.709 -1.042
C 0.065 -0.991 0.270
N 0.725 -1.989 0.693
C -0.700 0.027 1.071
C -0.061 1.387 0.986
C -0.514 2.374 0.014
O -0.881 2.479 1.396
H 0.334 -2.614 -1.789
H 1.769 -1.593 -1.651
H 0.544 -1.232 -2.903
H 0.667 -2.040 1.704
H -0.745 -0.295 2.110
H -1.718 0.098 0.688
H 0.964 1.449 1.339
H 0.169 3.137 -0.335
H -1.323 2.110 -0.654

COC(=N)CF:

conformer,shape,energy above the lowest (kcal/mol)
1,C1-O2-C3-N4 0°; O2-C3-C5-F6 -179°,0.00
2,C1-O2-C3-N4 -4°; O2-C3-C5-F6 -51°,5.00
3,C1-O2-C3-N4 1°; O2-C3-C5-F6 -180°,5.68

12
COC(=N)CF conformer 1, 0.00 kcal/mol
C 1.656 -0.972 0.420
O 0.466 -0.771 -0.346
C -0.280 0.277 0.031
N 0.033 1.040 0.987
C -1.494 0.363 -0.853
F -2.264 1.444 -0.486
H 2.131 -1.848 -0.005
H 1.407 -1.132 1.466
H 2.304 -0.102 0.343
H -0.676 1.760 1.088
H -1.192 0.483 -1.892
H -2.091 -0.542 -0.754

12
COC(=N)CF conformer 2, 5.00 kcal/mol
C 0.757 1.580 -0.506
O -0.346 0.725 -0.251
C -0.055 -0.528 0.151
N 1.076 -1.085 0.280
C -1.310 -1.308 0.415
F -2.151 -0.605 1.255
H 0.333 2.541 -0.770
H 1.360 1.205 -1.334
H 1.379 1.685 0.384
H 1.845 -0.478 0.014
H -1.841 -1.480 -0.521
H -1.046 -2.251 0.883

12
COC(=N)CF conformer 3, 5.68 kcal/mol
C 1.444 -0.988 0.535
O 0.207 -0.327 0.755
C -0.348 0.284 -0.322
N 0.070 0.349 -1.510
C -1.630 0.927 0.131
F -2.264 1.564 -0.897
H 1.735 -1.402 1.493
H 2.204 -0.285 0.194
H 1.332 -1.791 -0.193
H 0.949 -0.141 -1.641
H -2.290 0.161 0.538
H -1.408 1.650 0.916